Deprotonation enthalpies, computed (isolated molecules, 298.15 K, ±1.9 kJ/mol):

**Nc1ncc(Br)nn1**

ion formed: atom | deprotonation enthalpy (kJ/mol)
- [NH-]c1ncc(Br)nn1: N | 1453

**CC(=O)C=CC=O**

- [CH2-]C(=O)C=CC=O: C | 1466

**C#CCOC(=O)C(C)O**

- C#CCOC(=O)C(C)[O-]: O | 1520
- C#CCOC(=O)[C-](C)O: C | 1532
- [C-]#CCOC(=O)C(C)O: C | 1534